**Reaction energies, computed (gas phase, 298.15 K, from a machine-learned potential, ±3 kJ/mol)**

reaction	type	heat of reaction (kJ/mol)	Gibbs energy of reaction (kJ/mol)
Fc1ccc2c(Cl)c[nH]c2c1 + O[N+](=O)[O-] (nitric acid) -> O=[N+]([O-])c1[nH]c2cc(F)ccc2c1Cl + O (water)	nitration of the aromatic ring with nitric acid	-111	-105
Fc1ccc2c(Cl)c[nH]c2c1 + ClCl (chlorine) -> Fc1ccc2c(Cl)c[nH]c2c1Cl + Cl (hydrogen chloride)	chlorination of the aromatic ring	-115	-113
Fc1ccc2c(Cl)c[nH]c2c1 + O[N+](=O)[O-] (nitric acid) -> O=[N+]([O-])c1cc2c(Cl)c[nH]c2cc1F + O (water)	nitration of the aromatic ring with nitric acid	-99	-93
Fc1ccc2c(Cl)c[nH]c2c1 + ClCl (chlorine) -> Fc1ccc2c(Cl)c(Cl)[nH]c2c1 + Cl (hydrogen chloride)	chlorination of the aromatic ring	-112	-110
O=C(C=C(O)C1CC1)Cc1ccc([N+](=O)[O-])cc1 + ClCl (chlorine) -> O=C(C=C(O)C1CC1Cl)Cc1ccc([N+](=O)[O-])cc1 + Cl (hydrogen chloride)	chlorination of a saturated carbon	-114	-111
O=C(C=C(O)C1CC1)Cc1ccc([N+](=O)[O-])cc1 + Br (hydrogen bromide) -> O=C(Cc1ccc([N+](=O)[O-])cc1)CC(O)(Br)C1CC1	addition of hydrogen bromide to the C=C bond	-19	27
O=C(C=C(O)C1CC1)Cc1ccc([N+](=O)[O-])cc1 + Cl (hydrogen chloride) -> O=C(Cc1ccc([N+](=O)[O-])cc1)C(Cl)C(O)C1CC1	addition of hydrogen chloride to the C=C bond	27	72
O=C(C=C(O)C1CC1)Cc1ccc([N+](=O)[O-])cc1 + [H][H] (hydrogen) -> CC(C)C(O)=CC(=O)Cc1ccc([N+](=O)[O-])cc1	opening of the three-membered ring with hydrogen	-148	-115
O=C(C=C(O)C1CC1)Cc1ccc([N+](=O)[O-])cc1 + C#N (hydrogen cyanide) -> N#CC(O)(C=C(O)C1CC1)Cc1ccc([N+](=O)[O-])cc1	addition of hydrogen cyanide to the carbonyl group	17	62
O=C(C=C(O)C1CC1)Cc1ccc([N+](=O)[O-])cc1 + 3 [H][H] (hydrogen) -> Nc1ccc(CC(=O)C=C(O)C2CC2)cc1 + 2 O (water)	reduction of the nitro group with hydrogen	-457	-444
O=C(C=C(O)C1CC1)Cc1ccc([N+](=O)[O-])cc1 + C=CC=C (1,3-butadiene) -> O=C(Cc1ccc([N+](=O)[O-])cc1)C1CC=CCC1(O)C1CC1	Diels-Alder reaction with 1,3-butadiene	-103	-39
O=C(C=C(O)C1CC1)Cc1ccc([N+](=O)[O-])cc1 + C (methane) -> CC1CC1 (methylcyclopropane) + O=C(C=CO)Cc1ccc([N+](=O)[O-])cc1	exchange of groups with methane	50	39
CS(=O)CCC(F)(F)F + ClCl (chlorine) -> O=S(CCl)CCC(F)(F)F + Cl (hydrogen chloride)	chlorination of a saturated carbon	-103	-100
CS(=O)CCC(F)(F)F + C (methane) -> CC(F)(F)F + CCS(C)=O	exchange of groups with methane	2	-4
CS(=O)CCC(F)(F)F + C (methane) -> CCCS(C)=O + FC(F)F (fluoroform)	exchange of groups with methane	37	30
CS(=O)CCC(F)(F)F + ClCl (chlorine) -> CS(=O)CC(Cl)C(F)(F)F + Cl (hydrogen chloride)	chlorination of a saturated carbon	-102	-98
CCOC(=O)c1cccc(NC(C)=O)c1 + ClCl (chlorine) -> CCOC(=O)c1cccc(NC(C)=O)c1Cl + Cl (hydrogen chloride)	chlorination of the aromatic ring	-103	-100
CCOC(=O)c1cccc(NC(C)=O)c1 + ClCl (chlorine) -> CCOC(=O)c1cc(NC(C)=O)ccc1Cl + Cl (hydrogen chloride)	chlorination of the aromatic ring	-100	-98
CCOC(=O)c1cccc(NC(C)=O)c1 + O[N+](=O)[O-] (nitric acid) -> CCOC(=O)c1cccc(NC(C)=O)c1[N+](=O)[O-] + O (water)	nitration of the aromatic ring with nitric acid	-101	-93
CCOC(=O)c1cccc(NC(C)=O)c1 + ClCl (chlorine) -> CC(=O)Nc1cccc(C(=O)OC(C)Cl)c1 + Cl (hydrogen chloride)	chlorination of a saturated carbon	-125	-121
CCOC(=O)c1cccc(NC(C)=O)c1 + ClCl (chlorine) -> CC(=O)Nc1cccc(C(=O)OCCCl)c1 + Cl (hydrogen chloride)	chlorination of a saturated carbon	-112	-109
CCOC(=O)c1cccc(NC(C)=O)c1 + O (water) -> CC(=O)O (acetic acid) + CCOC(=O)c1cccc(N)c1	hydrolysis of the C(=O)-N bond	6	0
CCOC(=O)c1cccc(NC(C)=O)c1 + O[N+](=O)[O-] (nitric acid) -> CCOC(=O)c1cc(NC(C)=O)ccc1[N+](=O)[O-] + O (water)	nitration of the aromatic ring with nitric acid	-102	-94
CCOC(=O)c1cccc(NC(C)=O)c1 + O (water) -> CC(=O)Nc1cccc(C(=O)O)c1 + CCO (ethanol)	hydrolysis of the C(=O)-O bond	21	14
FCN1CCN=N1 + ClCl (chlorine) -> FC(Cl)N1CCN=N1 + Cl (hydrogen chloride)	chlorination of a saturated carbon	-120	-118
FCN1CCN=N1 + ClCl (chlorine) -> FCN1CC(Cl)N=N1 + Cl (hydrogen chloride)	chlorination of a saturated carbon	-117	-115
COc1cccc(CCC=O)c1 + ClCl (chlorine) -> COc1cccc(CC(Cl)C=O)c1 + Cl (hydrogen chloride)	chlorination of a saturated carbon	-117	-114
COc1cccc(CCC=O)c1 + C (methane) -> C=O (formaldehyde) + CCCc1cccc(OC)c1	exchange of groups with methane	47	39
COc1cccc(CCC=O)c1 + ClCl (chlorine) -> COc1ccc(Cl)c(CCC=O)c1 + Cl (hydrogen chloride)	chlorination of the aromatic ring	-126	-124
COc1cccc(CCC=O)c1 + NO (hydroxylamine) -> COc1cccc(CCC=NO)c1 + O (water)	oxime formation	-51	-44
COc1cccc(CCC=O)c1 + [H][H] (hydrogen) -> COc1cccc(CCCO)c1	hydrogenation of the C=O bond	-70	-34
COc1cccc(CCC=O)c1 + ClCl (chlorine) -> COc1cc(Cl)cc(CCC=O)c1 + Cl (hydrogen chloride)	chlorination of the aromatic ring	-124	-122
COc1cccc(CCC=O)c1 + OO (hydrogen peroxide) -> COc1cccc(CCC(=O)O)c1 + O (water)	oxidation of the C(=O)-H group with hydrogen peroxide	-372	-365
COc1cccc(CCC=O)c1 + O[N+](=O)[O-] (nitric acid) -> COc1cc(CCC=O)ccc1[N+](=O)[O-] + O (water)	nitration of the aromatic ring with nitric acid	-107	-101